Reaction enthalpies from bond strengths, calculated (gas phase, 298.15 K, bond dissociation enthalpies in kJ/mol, from a machine-learned potential, ±1.9 kJ/mol):

CC(C)C(C)CC(=O)O + O -> CC(C)C(CO)CC(=O)O + [H][H]: ΔH 89.3 kJ/mol
  broken: C-H in CC(C)C(C)CC(=O)O 424.6, O-H in O 496.4
  formed: C-O in CC(C)C(CO)CC(=O)O 396.3, H-H in [H][H] 435.4

N#CC(O)Cl + C -> COC(Cl)C#N + [H][H]: ΔH 89.1 kJ/mol
  broken: O-H in N#CC(O)Cl 462.5, C-H in C 438.0
  formed: O-C in COC(Cl)C#N 376.0, H-H in [H][H] 435.4